**Conformers, calculated (isolated molecules, atoms numbered as in the SMILES, hydrogens last, from a machine-learned potential, ±0.4 kJ/mol)**

CO[C@@H]1CCCC[C@H]1Br:

| conformer | shape | ΔE (kJ/mol) |
| --- | --- | --- |
| 1 | C1-O2-C3-C4 -154°; O2 on C3 axial; Br9 on C8 axial | 0.0 |
| 2 | C1-O2-C3-C4 -87°; O2 on C3 equatorial; Br9 on C8 equatorial | 1.4 |
| 3 | C1-O2-C3-C4 72°; O2 on C3 equatorial; Br9 on C8 equatorial | 8.0 |
| 4 | C1-O2-C3-C4 -69° | 22.2 |
| 5 | C1-O2-C3-C4 -84° | 23.1 |

O=C(Oc1ccc2cccc(Cl)c2c1)C1CCCCC1:

| conformer | shape | ΔE (kJ/mol) |
| --- | --- | --- |
| 1 | O1-C2-O3-C4 0°; C2-O3-C4-C5 62°; O1-C2-C15-C16 -16°; C2 on C15 equatorial | 0.0 |
| 2 | O1-C2-O3-C4 1°; C2-O3-C4-C5 -63°; O1-C2-C15-C16 -9°; C2 on C15 axial | 2.2 |
| 3 | O1-C2-O3-C4 0°; C2-O3-C4-C5 65°; O1-C2-C15-C16 119°; C2 on C15 equatorial | 2.3 |
| 4 | O1-C2-O3-C4 -2°; C2-O3-C4-C5 110°; O1-C2-C15-C16 129°; C2 on C15 axial | 3.9 |

O[C@@H](c1ccno1)C1CCCCC1:

| conformer | shape | ΔE (kJ/mol) |
| --- | --- | --- |
| 1 | H14-O1-C2-C3 -58°; O1-C2-C3-C4 -113°; O1-C2-C8-C9 -179°; C2 on C8 equatorial | 0.0 |
| 2 | H14-O1-C2-C3 58°; O1-C2-C3-C4 31°; O1-C2-C8-C9 -59°; C2 on C8 equatorial | 1.0 |
| 3 | H14-O1-C2-C3 173°; O1-C2-C3-C4 0°; O1-C2-C8-C9 64°; C2 on C8 equatorial | 1.1 |
| 4 | H14-O1-C2-C3 -175°; O1-C2-C3-C4 13°; O1-C2-C8-C9 168°; C2 on C8 equatorial | 4.1 |
| 5 | H14-O1-C2-C3 -79°; O1-C2-C3-C4 35°; O1-C2-C8-C9 60°; C2 on C8 equatorial | 7.2 |

NC[SiH2]OCB(O)O:

| conformer | shape | ΔE (kJ/mol) |
| --- | --- | --- |
| 1 | H9-N1-C2-Si3 59°; N1-C2-Si3-O4 -58°; C2-Si3-O4-C5 172°; Si3-O4-C5-B6 179°; O4-C5-B6-O7 178°; hydrogen bond O8-H···O4 2.15 Å | 0.0 |
| 2 | H9-N1-C2-Si3 172°; N1-C2-Si3-O4 170°; C2-Si3-O4-C5 176°; Si3-O4-C5-B6 -178°; O4-C5-B6-O7 -180°; hydrogen bond O8-H···O4 2.14 Å | 0.9 |
| 3 | H9-N1-C2-Si3 -180°; N1-C2-Si3-O4 -64°; C2-Si3-O4-C5 171°; Si3-O4-C5-B6 -154°; O4-C5-B6-O7 5°; hydrogen bond O7-H···O4 2.15 Å | 1.9 |
| 4 | H9-N1-C2-Si3 56°; N1-C2-Si3-O4 46°; C2-Si3-O4-C5 44°; Si3-O4-C5-B6 -177°; O4-C5-B6-O7 180°; hydrogen bond O8-H···O4 2.13 Å | 11.6 |
| 5 | H9-N1-C2-Si3 -58°; N1-C2-Si3-O4 180°; C2-Si3-O4-C5 -179°; Si3-O4-C5-B6 175°; O4-C5-B6-O7 -3° | 34.3 |